Calculated reaction energies (gas phase, 298.15 K, ±4 kJ/mol)

| reaction | type | heat of reaction (kJ/mol) |
| --- | --- | --- |
| CNS(=O)(=O)c1cccc(C(C)C)c1 + chlorine (ClCl) = CNS(=O)(=O)c1cc(C(C)C)ccc1Cl + hydrogen chloride (Cl) | chlorination of the aromatic ring | -113 |
| CNS(=O)(=O)c1cccc(C(C)C)c1 + methane (C) = propane (CCC) + CNS(=O)(=O)c1cccc(C)c1 | exchange of groups with methane | 17 |
| CNS(=O)(=O)c1cccc(C(C)C)c1 + methane (C) = ethane (CC) + CCc1cccc(S(=O)(=O)NC)c1 | exchange of groups with methane | 17 |
| CNS(=O)(=O)c1cccc(C(C)C)c1 + chlorine (ClCl) = CNS(=O)(=O)c1cccc(C(C)CCl)c1 + hydrogen chloride (Cl) | chlorination of a saturated carbon | -120 |
| CNS(=O)(=O)c1cccc(C(C)C)c1 + chlorine (ClCl) = CNS(=O)(=O)c1cc(Cl)cc(C(C)C)c1 + hydrogen chloride (Cl) | chlorination of the aromatic ring | -120 |
| CNS(=O)(=O)c1cccc(C(C)C)c1 + nitric acid (O[N+](=O)[O-]) = CNS(=O)(=O)c1cccc(C(C)C)c1[N+](=O)[O-] + water (O) | nitration of the aromatic ring with nitric acid | -102 |
| CNS(=O)(=O)c1cccc(C(C)C)c1 + chlorine (ClCl) = CC(C)c1cccc(S(=O)(=O)NCCl)c1 + hydrogen chloride (Cl) | chlorination of a saturated carbon | -126 |
| CNS(=O)(=O)c1cccc(C(C)C)c1 + nitric acid (O[N+](=O)[O-]) = CNS(=O)(=O)c1cc(C(C)C)cc([N+](=O)[O-])c1 + water (O) | nitration of the aromatic ring with nitric acid | -118 |